Calculated conformers of COCOc1nccc2c1[C@H]([N+](=O)[O-])S[C@H]1CCCC[C@]21NO (isolated molecules, atoms numbered as in the SMILES, hydrogens last, ±0.1 kcal/mol):

conformer: shape | energy above the lowest (kcal/mol)
1: C1-O2-C3-O4 -67°; O2-C3-O4-C5 -77°; C3-O4-C5-N6 -12°; C10-C11-N12-O13 -38°; C20-C21-N22-O23 -66°; S15 on C16 equatorial; N22 on C21 axial; C9 on C21 equatorial | 0.00
2: C1-O2-C3-O4 -68°; O2-C3-O4-C5 -76°; C3-O4-C5-N6 -13°; C10-C11-N12-O13 -39°; C20-C21-N22-O23 -155°; S15 on C16 equatorial; N22 on C21 axial; C9 on C21 equatorial | 2.18
3: C1-O2-C3-O4 -67°; O2-C3-O4-C5 -76°; C3-O4-C5-N6 -12°; C10-C11-N12-O13 -38°; C20-C21-N22-O23 66°; S15 on C16 equatorial; N22 on C21 axial; C9 on C21 equatorial | 3.13
4: C1-O2-C3-O4 127°; O2-C3-O4-C5 -74°; C3-O4-C5-N6 -9°; C10-C11-N12-O13 144°; C20-C21-N22-O23 -66°; S15 on C16 equatorial; N22 on C21 axial; C9 on C21 equatorial | 3.24
5: C1-O2-C3-O4 70°; O2-C3-O4-C5 178°; C3-O4-C5-N6 -5°; C10-C11-N12-O13 -36°; C20-C21-N22-O23 66°; S15 on C16 equatorial; N22 on C21 axial; C9 on C21 equatorial | 3.39